Heats of reaction, computed (gas phase, 298.15 K, ±0.6 kcal/mol):

reaction: type | heat of reaction (kcal/mol)
- COc1cscc1SC + chlorine (ClCl) = COc1cscc1SCCl + hydrogen chloride (Cl): chlorination of a saturated carbon | -27.6
- COc1cscc1SC + nitric acid (O[N+](=O)[O-]) = COc1csc([N+](=O)[O-])c1SC + water (O): nitration of the aromatic ring with nitric acid | -23.7
- COc1cscc1SC + chlorine (ClCl) = CSc1cscc1OCCl + hydrogen chloride (Cl): chlorination of a saturated carbon | -30.0
- COc1cscc1SC + chlorine (ClCl) = COc1c(SC)csc1Cl + hydrogen chloride (Cl): chlorination of the aromatic ring | -23.1
- CS(=O)(=O)c1ccsc1 + chlorine (ClCl) = CS(=O)(=O)c1cscc1Cl + hydrogen chloride (Cl): chlorination of the aromatic ring | -25.5
- CS(=O)(=O)c1ccsc1 + chlorine (ClCl) = CS(=O)(=O)c1csc(Cl)c1 + hydrogen chloride (Cl): chlorination of the aromatic ring | -24.5
- CS(=O)(=O)c1ccsc1 + nitric acid (O[N+](=O)[O-]) = CS(=O)(=O)c1cscc1[N+](=O)[O-] + water (O): nitration of the aromatic ring with nitric acid | -23.4
- CS(=O)(=O)c1ccsc1 + chlorine (ClCl) = O=S(=O)(CCl)c1ccsc1 + hydrogen chloride (Cl): chlorination of a saturated carbon | -23.1
- CSc1ccsc1 + chlorine (ClCl) = CSc1cscc1Cl + hydrogen chloride (Cl): chlorination of the aromatic ring | -27.9
- CSc1ccsc1 + chlorine (ClCl) = CSc1ccsc1Cl + hydrogen chloride (Cl): chlorination of the aromatic ring | -25.3
- CSc1ccsc1 + hydrogen peroxide (OO) = CS(=O)c1ccsc1 + water (O): oxidation of the sulfur atom with hydrogen peroxide | -50.7
- CSc1ccsc1 + nitric acid (O[N+](=O)[O-]) = CSc1ccsc1[N+](=O)[O-] + water (O): nitration of the aromatic ring with nitric acid | -24.0